Calculated reaction thermochemistry (gas phase, 298.15 K, ±0.02 to 0.06 eV):

| reaction | type | reaction enthalpy (eV) | Gibbs energy of reaction (eV) |
| --- | --- | --- | --- |
| ON=Cc1cn[nH]c1 + hydrogen, [H][H] = ONCc1cn[nH]c1 | hydrogenation of the C=N bond | -0.436 | -0.099 |
| ON=Cc1cn[nH]c1 + chlorine, ClCl = ON=Cc1c[nH]nc1Cl + hydrogen chloride, Cl | chlorination of the aromatic ring | -1.203 | -1.182 |
| NCc1cc(Cc2ccccc2)oc1C(F)(F)F + chlorine, ClCl = NCc1cc(Cc2cccc(Cl)c2)oc1C(F)(F)F + hydrogen chloride, Cl | chlorination of the aromatic ring | -1.245 | -1.202 |
| NCc1cc(Cc2ccccc2)oc1C(F)(F)F + nitric acid, O[N+](=O)[O-] = NCc1cc(Cc2ccccc2[N+](=O)[O-])oc1C(F)(F)F + water, O | nitration of the aromatic ring with nitric acid | -1.233 | -1.131 |
| C#Cc1cccc(NCS(C)(=O)=O)c1 + chlorine, ClCl = C#Cc1cc(Cl)cc(NCS(C)(=O)=O)c1 + hydrogen chloride, Cl | chlorination of the aromatic ring | -1.241 | -1.213 |
| C#Cc1cccc(NCS(C)(=O)=O)c1 + chlorine, ClCl = C#Cc1cccc(NCS(=O)(=O)CCl)c1 + hydrogen chloride, Cl | chlorination of a saturated carbon | -1.012 | -0.967 |
| C[Si](C)(C)c1ccc(SC2(C(=O)NCSc3cnccn3)CO2)[nH]1 + nitric acid, O[N+](=O)[O-] = C[Si](C)(C)c1ccc(SC2(C(=O)NCSc3cncc([N+](=O)[O-])n3)CO2)[nH]1 + water, O | nitration of the aromatic ring with nitric acid | -1.155 | -1.071 |
| C[Si](C)(C)c1ccc(SC2(C(=O)NCSc3cnccn3)CO2)[nH]1 + chlorine, ClCl = C[Si](C)(CCl)c1ccc(SC2(C(=O)NCSc3cnccn3)CO2)[nH]1 + hydrogen chloride, Cl | chlorination of a saturated carbon | -1.137 | -1.076 |
| CCOC1CNc2c(CC(F)c3cnncn3)coc2CC1Br + methane, C = CC(F)c1cnncn1 + CCOC1CNc2c(C)coc2CC1Br | exchange of groups with methane | 0.204 | 0.011 |
| CCOC1CNc2c(CC(F)c3cnncn3)coc2CC1Br + ammonia, N = CCOC1CNc2c(CC(F)c3cnncn3)coc2CC1N + hydrogen bromide, Br | exchange of bromine for amino | 0.270 | 0.248 |
| N#CCNC(=S)Nc1ccc([N+](=O)[O-])cc1 + 3 hydrogen, [H][H] = N#CCNC(=S)Nc1ccc(N)cc1 + 2 water, O | reduction of the nitro group with hydrogen | -4.843 | -4.725 |
| N#CCNC(=S)Nc1ccc([N+](=O)[O-])cc1 + chlorine, ClCl = N#CCNC(=S)Nc1ccc([N+](=O)[O-])cc1Cl + hydrogen chloride, Cl | chlorination of the aromatic ring | -1.197 | -1.162 |